# Geometry, computed (isolated molecules, Å, at the energy minimum)

49
C15H28N5P
H 1.008 3.139 -1.525
C -0.890 0.678 -0.150
H -1.334 2.706 -0.633
H -0.663 -0.486 2.438
C 0.582 0.978 0.227
H -0.537 1.292 4.233
H -2.701 0.078 0.828
H 0.062 -1.514 0.820
H 1.104 2.769 3.170
C 0.746 2.217 1.126
C -0.652 -1.781 0.047
H 0.968 -5.172 0.136
C -0.483 1.857 -2.397
P 0.104 -3.167 -0.905
H -1.552 -2.175 0.549
N 3.673 -1.827 -1.677
N 1.742 -2.534 -0.970
H -1.297 2.412 3.121
C -2.138 -0.936 -1.585
H 0.756 -3.887 1.345
H 1.429 1.086 2.812
C 0.728 1.904 2.620
C -0.642 1.536 3.174
C -1.331 0.376 2.461
N 2.438 -2.088 0.108
N 3.577 -1.675 -0.326
N -0.926 -0.655 -0.830
C 2.531 -2.354 -2.044
H -2.190 0.071 3.064
H 1.451 0.126 -1.550
H -0.652 -4.772 0.709
H -2.256 -0.247 -2.416
C 1.453 1.085 -1.031
H -0.873 2.641 -3.048
C 0.326 -4.357 0.463
H 2.241 -2.612 -3.046
H -0.510 0.923 -2.962
C -1.854 0.728 1.063
H -2.278 1.734 1.124
C 0.956 2.153 -1.996
H 0.975 0.136 0.802
H 1.707 2.676 0.886
H -2.405 1.581 -1.411
H -3.050 -0.905 -0.971
H -0.010 2.975 0.907
C -1.357 1.747 -1.153
H -2.057 -1.938 -2.003
H 1.600 2.190 -2.876
H 2.483 1.282 -0.728
SMILES: CN(C[P@](C)n1cnnn1)[C@@]12CCCCC[C@@H]1CCCC2

16
C6H9N
H -0.395 -1.314 1.373
H 0.338 0.252 -2.576
C 1.378 -0.542 2.301
C 0.370 0.348 0.294
C -0.143 1.015 -1.954
N -0.586 0.486 -0.680
C -1.611 -0.527 -0.759
H -2.334 -0.240 -1.518
H -1.200 -1.512 -1.015
H 0.568 1.820 -1.783
H -0.996 1.418 -2.496
C 2.225 -0.554 3.164
C 0.372 -0.558 1.297
H -2.127 -0.606 0.196
H 1.170 1.075 0.238
H 2.971 -0.560 3.918
SMILES: C#C/C=C/N(C)C

16
C6H9N
H -0.127 -1.226 1.950
H -0.142 0.504 1.581
C -1.120 2.981 0.620
H -1.646 3.621 1.284
N 0.503 -0.749 0.040
H 0.912 -2.733 0.519
H 1.290 -2.273 -1.144
H 0.476 1.960 -1.975
H -1.407 -0.544 0.927
C 0.576 -2.146 -0.334
H 1.142 -0.225 -1.831
C 0.605 0.163 -0.975
C -0.520 2.236 -0.121
H -0.395 -2.536 -0.661
C -0.344 -0.484 1.184
C 0.197 1.451 -1.064
SMILES: C#C/C=C\N(C)C

42
C17H21N3O
H -1.581 0.718 -0.743
H 0.968 -1.023 1.445
C 1.985 -0.589 -2.566
H -1.163 -3.250 -0.633
H 3.475 -0.297 -4.111
H -3.026 -2.454 -2.101
C -3.283 -0.543 -1.092
H -4.161 -0.897 -0.541
C -2.115 1.708 1.778
H 1.402 0.046 2.776
C -2.434 -1.738 -1.528
H -1.622 -1.393 -2.173
N 4.181 0.374 -2.319
C 1.244 0.001 1.689
H -3.254 2.350 -0.002
H -2.635 -2.890 0.285
C 3.561 0.947 1.674
C -3.089 1.457 0.597
H -2.652 1.814 2.719
C 2.518 0.375 0.991
H -2.703 -0.927 1.530
C 3.244 -0.171 -3.060
H 5.832 1.414 -0.628
C -1.141 0.507 1.831
H -4.062 1.130 0.971
O -1.058 -1.579 0.493
H -1.025 0.130 2.855
H 0.740 -0.723 -0.822
H 0.375 1.823 1.520
C -1.834 -2.451 -0.324
N 0.150 0.872 1.257
C 2.678 0.158 -0.405
C -2.435 0.325 -0.182
H 1.269 -1.030 -3.246
N 4.745 1.324 1.116
C 4.896 1.121 -0.169
C -1.861 -0.512 0.949
C 3.899 0.537 -0.996
H -3.647 0.012 -1.959
C 1.693 -0.426 -1.239
H -1.550 2.628 1.628
H 3.474 1.124 2.739
SMILES: c1cnc2cncc(CN[C@H]3CC[C@@H]4CCCO[C@H]43)c2c1

42
C17H21N3O
O -1.902 1.584 -0.725
N 0.398 -2.035 -3.252
C 1.373 -1.969 -0.606
C -1.013 0.697 -0.062
H -1.439 -2.493 -2.415
C -0.247 1.402 1.056
H 0.799 3.259 1.421
C 0.411 2.691 0.573
H 0.525 0.710 1.396
C 2.215 -1.712 -1.707
H -0.458 2.297 -2.013
H -1.337 3.959 0.388
C -1.213 2.676 -1.311
C 4.039 -1.382 -0.381
H -1.569 -1.783 2.009
N -1.115 -1.430 1.178
H -1.703 2.573 2.184
C -0.557 3.537 -0.248
H -0.345 0.237 -0.796
H 3.770 -1.569 1.755
H 5.094 -1.148 -0.301
C -2.413 0.540 1.856
H -3.322 1.053 1.551
N 3.541 -1.419 -1.595
C 1.952 -1.912 0.685
H -0.034 4.370 -0.720
H -0.849 1.387 3.150
H -1.930 -2.821 -0.218
C -0.403 -2.280 -2.178
H -1.957 3.234 -1.877
C 0.006 -2.261 -0.870
C -1.297 1.562 2.173
H -2.717 -0.633 0.027
H -0.622 -3.404 0.811
C 3.286 -1.623 0.791
C 1.655 -1.760 -3.012
H 2.307 -1.559 -3.853
H 1.269 2.432 -0.054
H 1.337 -2.074 1.558
C -1.900 -0.300 0.679
C -0.971 -2.541 0.239
H -2.663 -0.090 2.711
SMILES: c1cnc2cncc(CN[C@H]3CC[C@@H]4CCCO[C@@H]43)c2c1

24
C12H9F2N
H 1.624 -0.819 0.180
C 0.691 3.776 -0.876
N 0.741 6.299 -1.469
H -2.387 -3.019 0.704
C 0.620 1.051 -0.238
C 1.834 1.697 -0.495
H -1.514 1.335 -0.097
H -0.167 -5.134 1.165
H 2.820 3.535 -1.012
F -1.793 -5.089 2.314
C -0.531 3.147 -0.618
C -1.369 -3.379 0.780
H 0.685 -2.979 0.676
C 1.877 3.046 -0.813
C -0.317 -2.574 0.587
C 0.639 -0.375 0.085
H -1.437 -0.772 0.169
C -0.561 1.802 -0.301
C -0.433 -1.168 0.264
H -1.445 3.720 -0.664
H 2.754 1.131 -0.447
C -1.208 -4.815 1.115
F -1.845 -5.588 0.193
C 0.721 5.172 -1.204
SMILES: N#Cc1ccc(/C=C/C=C/C(F)F)cc1